Vibrations (computed, isolated molecules, harmonic)

CP(C)C[C@](N)(C#N)S(C)(=O)=O, C6H13N2O2PS:

Vibrational wavenumbers, cm⁻¹: 42, 63, 92, 96, 125, 165, 178, 191, 197, 216, 224, 247, 269, 288, 293, 308, 336, 369, 418, 452, 494, 546, 583, 679, 694, 716, 732, 790, 804, 839, 853, 897, 934, 938, 975, 980, 985, 1070, 1132, 1181, 1235, 1270, 1322, 1337, 1343, 1351, 1380, 1454, 1456, 1468, 1468, 1470, 1478, 1484, 1648, 2288, 3028, 3031, 3039, 3066, 3102, 3118, 3118, 3131, 3140, 3172, 3189, 3478, 3566
Zero-point energy: 123.0 kcal/mol
Entropy at 298.15 K (vibrations below 60 cm^-1 counted as 60): 510.8 J/(mol K)
Rotational constants (GHz): 1.229, 0.481, 0.427

N#C/C=C(/O)Cc1ccc(F)cc1, C10H8FNO:

Vibrational wavenumbers, cm⁻¹: 27, 32, 73, 124, 163, 183, 287, 352, 362, 418, 424, 431, 453, 465, 516, 519, 565, 626, 644, 722, 795, 816, 836, 837, 869, 879, 949, 963, 982, 1035, 1045, 1113, 1179, 1187, 1228, 1239, 1270, 1290, 1323, 1333, 1346, 1409, 1450, 1479, 1553, 1642, 1660, 1720, 2270, 3047, 3116, 3176, 3183, 3217, 3218, 3218, 3773
Zero-point energy: 98.7 kcal/mol
Entropy at 298.15 K (vibrations below 60 cm^-1 counted as 60): 445.7 J/(mol K)
Rotational constants (GHz): 1.943, 0.377, 0.350

N#C/C=C(\O)Cc1ccc(F)cc1, C10H8FNO:

Vibrational wavenumbers, cm⁻¹: 30, 51, 54, 127, 141, 174, 305, 314, 355, 421, 424, 451, 461, 506, 521, 557, 621, 635, 646, 732, 752, 792, 833, 848, 873, 923, 943, 960, 978, 1036, 1037, 1113, 1165, 1178, 1204, 1233, 1269, 1313, 1320, 1340, 1348, 1433, 1450, 1475, 1557, 1645, 1662, 1690, 2260, 3046, 3087, 3182, 3183, 3218, 3218, 3246, 3739
Zero-point energy: 98.7 kcal/mol
Entropy at 298.15 K (vibrations below 60 cm^-1 counted as 60): 448.0 J/(mol K)
Rotational constants (GHz): 1.734, 0.376, 0.347

CC(C)(C)Oc1ccc2nc[nH]c2c1, C11H14N2O:

Vibrational wavenumbers, cm⁻¹: 27, 72, 88, 195, 221, 249, 264, 279, 293, 296, 347, 362, 389, 432, 437, 439, 465, 486, 548, 624, 649, 676, 738, 775, 788, 822, 839, 865, 869, 916, 927, 938, 946, 962, 967, 980, 1048, 1057, 1101, 1127, 1170, 1210, 1224, 1270, 1275, 1300, 1309, 1331, 1358, 1401, 1404, 1405, 1425, 1477, 1483, 1492, 1493, 1504, 1506, 1522, 1528, 1543, 1627, 1675, 3037, 3040, 3046, 3116, 3119, 3124, 3128, 3129, 3131, 3200, 3207, 3215, 3252, 3681
Zero-point energy: 147.0 kcal/mol
Entropy at 298.15 K (vibrations below 60 cm^-1 counted as 60): 457.2 J/(mol K)
Rotational constants (GHz): 1.850, 0.389, 0.351